**Geometry of Sc1cccc2nc(CO[C@@H]3CCCc4ncnnc43)[nH]c12, C15H15N5OS (calculated, isolated molecules, Å, at the energy minimum)**

Rotational constants (GHz): 0.451, 0.182, 0.142

37
Sc1cccc2nc(CO[C@@H]3CCCc4ncnnc43)[nH]c12 C15H15N5OS
S -1.099 3.972 0.094
C 0.306 3.530 1.065
C 0.706 4.327 2.129
C 1.866 4.036 2.868
C 2.652 2.931 2.589
C 2.259 2.111 1.529
N 2.834 0.946 1.041
C 2.069 0.605 0.035
C 2.280 -0.579 -0.856
O 1.080 -0.948 -1.511
C 0.137 -1.582 -0.666
C 0.258 -3.096 -0.745
C -0.947 -3.767 -0.096
C -2.206 -3.455 -0.895
C -2.340 -1.989 -1.174
N -3.527 -1.515 -1.527
C -3.586 -0.197 -1.730
N -2.591 0.673 -1.603
N -1.398 0.191 -1.271
C -1.246 -1.112 -1.066
N 1.030 1.459 -0.189
C 1.114 2.430 0.779
H -1.491 2.734 -0.232
H 0.107 5.188 2.395
H 2.138 4.693 3.681
H 3.538 2.703 3.164
H 2.702 -1.398 -0.270
H 2.984 -0.331 -1.648
H 0.297 -1.257 0.371
H 0.320 -3.376 -1.799
H 1.187 -3.406 -0.268
H -1.061 -3.408 0.930
H -0.801 -4.844 -0.041
H -2.175 -3.974 -1.857
H -3.113 -3.787 -0.391
H -4.540 0.221 -2.017
H 0.256 1.270 -0.819